Electron affinities of radicals (calculated, isolated molecules, 298.15 K, ±0.02 eV)

radical: anion; electron affinity (eV)
- [NH]C(=N)Cc1cccs1: N=C([NH-])Cc1cccs1; 2.337